**Computed deprotonation enthalpies (isolated molecules, 298.15 K, ±2 kJ/mol)**

NC(=O)CNC(=O)CS:

ion formed	atom	deprotonation enthalpy (kJ/mol)
NC(=O)CNC(=O)C[S-]	S	1394
NC(=O)C[N-]C(=O)CS	N	1427
[NH-]C(=O)CNC(=O)CS	N	1449
NC(=O)CNC(=O)[CH-]S	C	1467
NC(=O)[CH-]NC(=O)CS	C	1503

COC=CS(C)(=O)=O:

ion formed	atom	deprotonation enthalpy (kJ/mol)
[CH2-]S(=O)(=O)C=COC	C	1536